# Effects of one substituent (computed, isolated molecules, 298.15 K, from a machine-learned potential, ±0.5 kcal/mol)

## Bond dissociation enthalpy

| substituent | molecule | product | bond dissociation enthalpy (kcal/mol) |
| --- | --- | --- | --- |
| acetyl | CC(=O)CCP(=O)(O)O | CC(=O)C[CH]P(=O)(O)O + [H] | 99.7 |
| H | CCP(=O)(O)O | C[CH]P(=O)(O)O + [H] | 99.4 |
| carbamoyl | NC(=O)CCP(=O)(O)O | NC(=O)C[CH]P(=O)(O)O + [H] | 100.1 |
| phenyl | O=P(O)(O)CCc1ccccc1 | O=P(O)(O)[CH]Cc1ccccc1 + [H] | 100.1 |
| amino | NCCP(=O)(O)O | NC[CH]P(=O)(O)O + [H] | 100.1 |
| formyl | O=CCCP(=O)(O)O | O=CC[CH]P(=O)(O)O + [H] | 99.8 |
| methylthio | CSCCP(=O)(O)O | CSC[CH]P(=O)(O)O + [H] | 99.1 |

| substituent | molecule | product | bond dissociation enthalpy (kcal/mol) |
| --- | --- | --- | --- |
| amino | CSCOC(=O)NCN | CSCOC(=O)N[CH]N + [H] | 91.8 |
| ethynyl | C#CCNC(=O)OCSC | C#C[CH]NC(=O)OCSC + [H] | 82.2 |
| nitro | CSCOC(=O)NC[N+](=O)[O-] | CSCOC(=O)N[CH][N+](=O)[O-] + [H] | 89.0 |
| acetyl | CSCOC(=O)NCC(C)=O | CSCOC(=O)N[CH]C(C)=O + [H] | 80.3 |
| cyano | CSCOC(=O)NCC#N | CSCOC(=O)N[CH]C#N + [H] | 85.7 |
| hydroxy | CSCOC(=O)NCO | CSCOC(=O)N[CH]O + [H] | 94.5 |
| H | CNC(=O)OCSC | [CH2]NC(=O)OCSC + [H] | 93.4 |
| trifluoromethyl | CSCOC(=O)NCC(F)(F)F | CSCOC(=O)N[CH]C(F)(F)F + [H] | 95.2 |
| aminomethyl | CSCOC(=O)NCCN | CSCOC(=O)N[CH]CN + [H] | 92.8 |
| carbamoyl | CSCOC(=O)NCC(N)=O | CSCOC(=O)N[CH]C(N)=O + [H] | 87.1 |
| hydroxymethyl | CSCOC(=O)NCCO | CSCOC(=O)N[CH]CO + [H] | 94.7 |
| acetamido | CSCOC(=O)NCNC(C)=O | CSCOC(=O)N[CH]NC(C)=O + [H] | 94.0 |
| fluoro | CSCOC(=O)NCF | CSCOC(=O)N[CH]F + [H] | 99.9 |
| methylthio | CSCNC(=O)OCSC | CS[CH]NC(=O)OCSC + [H] | 92.7 |
| vinyl | C=CCNC(=O)OCSC | C=C[CH]NC(=O)OCSC + [H] | 80.2 |
| carboxy | CSCOC(=O)NCC(=O)O | CSCOC(=O)N[CH]C(=O)O + [H] | 84.1 |
| cyclopropyl | CSCOC(=O)NCC1CC1 | CSCOC(=O)N[CH]C1CC1 + [H] | 92.8 |
| methylsulfonyl | CSCOC(=O)NCS(C)(=O)=O | CSCOC(=O)N[CH]S(C)(=O)=O + [H] | 94.6 |
| methoxy | COCNC(=O)OCSC | CO[CH]NC(=O)OCSC + [H] | 94.4 |
| acetoxy | CSCOC(=O)NCOC(C)=O | CSCOC(=O)N[CH]OC(C)=O + [H] | 99.0 |

## Deprotonation enthalpy

| substituent | molecule | product | deprotonation enthalpy (kcal/mol) |
| --- | --- | --- | --- |
| methoxycarbonyl | COC(=O)C1CCN(CN)C1 | COC(=O)[C-]1CCN(CN)C1 | 367.5 |
| carboxy | NCN1CCC(C(=O)O)C1 | NCN1CC[C-](C(=O)O)C1 | 365.4 |
| carbamoyl | NCN1CCC(C(N)=O)C1 | NCN1CC[C-](C(N)=O)C1 | 372.3 |
| nitro | NCN1CCC([N+](=O)[O-])C1 | NCN1CC[C-]([N+](=O)[O-])C1 | 351.1 |
| cyano | N#CC1CCN(CN)C1 | N#C[C-]1CCN(CN)C1 | 371.3 |
| formyl | NCN1CCC(C=O)C1 | NCN1CC[C-](C=O)C1 | 360.4 |
| methylsulfonyl | CS(=O)(=O)C1CCN(CN)C1 | CS(=O)(=O)[C-]1CCN(CN)C1 | 366.2 |
| acetyl | CC(=O)C1CCN(CN)C1 | CC(=O)[C-]1CCN(CN)C1 | 363.1 |